## Computed conformers (isolated molecules, atoms numbered as in the SMILES, hydrogens last, ±0.4 kJ/mol)

### OB(O)/C=C/C=C/C=C/F

conformer  shape                                                                                     relative energy (kJ/mol)
1          H11-O1-B2-O3 180°; O1-B2-O3-H12 0°; O1-B2-C4-C5 180°; C4-C5-C6-C7 180°; C6-C7-C8-C9 179°  0.0
2          H11-O1-B2-O3 0°; O1-B2-O3-H12 179°; O1-B2-C4-C5 178°; C4-C5-C6-C7 180°; C6-C7-C8-C9 180°  2.4
3          H11-O1-B2-O3 0°; O1-B2-O3-H12 0°; O1-B2-C4-C5 178°; C4-C5-C6-C7 179°; C6-C7-C8-C9 180°    10.5

### OB(O)/C=C/C=C/C=C\F

conformer  shape                                                                                       relative energy (kJ/mol)
1          H11-O1-B2-O3 180°; O1-B2-O3-H12 0°; O1-B2-C4-C5 178°; C4-C5-C6-C7 -180°; C6-C7-C8-C9 -180°  0.0
2          H11-O1-B2-O3 -180°; O1-B2-O3-H12 0°; O1-B2-C4-C5 -178°; C4-C5-C6-C7 -179°; C6-C7-C8-C9 3°   9.9
3          H11-O1-B2-O3 0°; O1-B2-O3-H12 -1°; O1-B2-C4-C5 178°; C4-C5-C6-C7 179°; C6-C7-C8-C9 179°     10.2
4          H11-O1-B2-O3 0°; O1-B2-O3-H12 -178°; O1-B2-C4-C5 -174°; C4-C5-C6-C7 24°; C6-C7-C8-C9 -179°  15.3